Vibrations of N/C=N/C(=O)CBr, C3H5BrN2O (computed, gas phase, harmonic):

Frequencies (harmonic, cm-1): 46, 69, 143, 209, 215, 272, 392, 492, 559, 647, 670, 781, 887, 941, 1051, 1083, 1146, 1238, 1292, 1335, 1405, 1465, 1622, 1687, 1743, 3117, 3120, 3206, 3614, 3758
Zero-point energy: 54.6 kcal/mol
Entropy at 298.15 K (vibrations below 60 cm^-1 counted as 60): 382.6 J/(mol K)
Rotational constants (GHz): 3.243, 0.868, 0.731